## Calculated conformers of C=C[C@H](Cc1ccc(C#N)cc1)OC(C)=O (gas phase, atoms numbered as in the SMILES, hydrogens last, machine-learned potential, ±0.004 eV)

| conformer | shape | ΔE (eV) |
| --- | --- | --- |
| 1 | C1-C2-C3-C4 -108°; C2-C3-C4-C5 75°; C3-C4-C5-C6 -99°; C2-C3-O13-C14 -157°; C3-O13-C14-C15 180° | 0.000 |
| 2 | C1-C2-C3-C4 -116°; C2-C3-C4-C5 -177°; C3-C4-C5-C6 -81°; C2-C3-O13-C14 -133°; C3-O13-C14-C15 -177° | 0.022 |
| 3 | C1-C2-C3-C4 117°; C2-C3-C4-C5 -72°; C3-C4-C5-C6 -94°; C2-C3-O13-C14 -161°; C3-O13-C14-C15 -179° | 0.024 |
| 4 | C1-C2-C3-C4 -110°; C2-C3-C4-C5 -58°; C3-C4-C5-C6 -86°; C2-C3-O13-C14 -156°; C3-O13-C14-C15 179° | 0.031 |
| 5 | C1-C2-C3-C4 -9°; C2-C3-C4-C5 -177°; C3-C4-C5-C6 100°; C2-C3-O13-C14 -130°; C3-O13-C14-C15 -176° | 0.047 |